**Conformers, computed (isolated molecules, atoms numbered as in the SMILES, hydrogens last, machine-learned potential, ±0.1 kcal/mol)**

O=C(Oc1ncns1)[C@@H]1CCCC[C@H]1NO:

{"conformer": "1", "shape": "O1-C2-O3-C4 0°; C2-O3-C4-N5 -179°; O1-C2-C9-C10 124°; C13-C14-N15-O16 -165°; C14-N15-O16-H29 -132°; C2 on C9 axial; N15 on C14 axial", "delta_e_kcal_per_mol": 0.00}
{"conformer": "2", "shape": "O1-C2-O3-C4 -1°; C2-O3-C4-N5 -180°; O1-C2-C9-C10 121°; C13-C14-N15-O16 -72°; C14-N15-O16-H29 125°; C2 on C9 axial; N15 on C14 axial", "delta_e_kcal_per_mol": 1.34}
{"conformer": "3", "shape": "O1-C2-O3-C4 -11°; C2-O3-C4-N5 -71°; O1-C2-C9-C10 131°; C13-C14-N15-O16 -166°; C14-N15-O16-H29 -132°; C2 on C9 axial; N15 on C14 axial", "delta_e_kcal_per_mol": 4.19}
{"conformer": "4", "shape": "O1-C2-O3-C4 -10°; C2-O3-C4-N5 -78°; O1-C2-C9-C10 124°; C13-C14-N15-O16 176°; C14-N15-O16-H29 122°; C2 on C9 axial; N15 on C14 axial", "delta_e_kcal_per_mol": 4.70}

N[C@@H]1CO[C@@H](C(=O)O)C1:

{"conformer": "1", "shape": "H10-N1-C2-C3 -173°; O4-C5-C6-O7 173°; C5-C6-O8-H16 2°; hydrogen bond O8-H···O4 1.90 Å", "delta_e_kcal_per_mol": 0.00}
{"conformer": "2", "shape": "H10-N1-C2-C3 49°; O4-C5-C6-O7 178°; C5-C6-O8-H16 -2°; hydrogen bond O8-H···O4 1.91 Å", "delta_e_kcal_per_mol": 0.40}
{"conformer": "3", "shape": "H10-N1-C2-C3 -67°; O4-C5-C6-O7 24°; C5-C6-O8-H16 -177°", "delta_e_kcal_per_mol": 1.04}
{"conformer": "4", "shape": "H10-N1-C2-C3 51°; O4-C5-C6-O7 27°; C5-C6-O8-H16 -176°", "delta_e_kcal_per_mol": 1.16}
{"conformer": "5", "shape": "H10-N1-C2-C3 51°; O4-C5-C6-O7 -144°; C5-C6-O8-H16 178°", "delta_e_kcal_per_mol": 1.35}

C=C(C)[C@@H](CN)CNC(C)=O:

{"conformer": "1", "shape": "C1-C2-C4-C5 -27°; C2-C4-C5-N6 -177°; C4-C5-N6-H20 -175°; C2-C4-C7-N8 154°; C4-C7-N8-C9 -88°", "delta_e_kcal_per_mol": 0.00}
{"conformer": "2", "shape": "C1-C2-C4-C5 118°; C2-C4-C5-N6 -59°; C4-C5-N6-H20 53°; C2-C4-C7-N8 55°; C4-C7-N8-C9 168°", "delta_e_kcal_per_mol": 0.62}
{"conformer": "3", "shape": "C1-C2-C4-C5 124°; C2-C4-C5-N6 -166°; C4-C5-N6-H20 -168°; C2-C4-C7-N8 61°; C4-C7-N8-C9 -102°", "delta_e_kcal_per_mol": 0.72}
{"conformer": "4", "shape": "C1-C2-C4-C5 -99°; C2-C4-C5-N6 -160°; C4-C5-N6-H20 -172°; C2-C4-C7-N8 173°; C4-C7-N8-C9 -163°; hydrogen bond N8-H···N6 2.08 Å", "delta_e_kcal_per_mol": 0.74}
{"conformer": "5", "shape": "C1-C2-C4-C5 130°; C2-C4-C5-N6 -169°; C4-C5-N6-H20 51°; C2-C4-C7-N8 65°; C4-C7-N8-C9 83°", "delta_e_kcal_per_mol": 1.31}

C=CN1CCOCC1:

{"conformer": "1", "shape": "C1-C2-N3-C4 143°", "delta_e_kcal_per_mol": 0.00}
{"conformer": "2", "shape": "C1-C2-N3-C4 -12°", "delta_e_kcal_per_mol": 6.14}

CCS[C@@]12C[C@H](NN)C[C@@H]1[C@@H]([C@H](N)Br)CN2:

{"conformer": "1", "shape": "C1-C2-S3-C4 -177°; C2-S3-C4-C5 71°; C5-C6-N7-N8 173°; C6-N7-N8-H26 -86°; C10-C11-C12-N13 -62°", "delta_e_kcal_per_mol": 0.00}
{"conformer": "2", "shape": "C1-C2-S3-C4 -89°; C2-S3-C4-C5 -172°; C5-C6-N7-N8 63°; C6-N7-N8-H26 86°; C10-C11-C12-N13 -176°", "delta_e_kcal_per_mol": 1.60}
{"conformer": "3", "shape": "C1-C2-S3-C4 97°; C2-S3-C4-C5 75°; C5-C6-N7-N8 173°; C6-N7-N8-H26 155°; C10-C11-C12-N13 64°", "delta_e_kcal_per_mol": 1.62}
{"conformer": "4", "shape": "C1-C2-S3-C4 174°; C2-S3-C4-C5 -178°; C5-C6-N7-N8 174°; C6-N7-N8-H26 154°; C10-C11-C12-N13 52°", "delta_e_kcal_per_mol": 2.82}
{"conformer": "5", "shape": "C1-C2-S3-C4 -62°; C2-S3-C4-C5 86°; C5-C6-N7-N8 172°; C6-N7-N8-H26 157°; C10-C11-C12-N13 -177°", "delta_e_kcal_per_mol": 3.05}

CCS[C@@]12C[C@H](NN)C[C@H]1[C@@H]([C@@H](N)Br)CN2:

{"conformer": "1", "shape": "C1-C2-S3-C4 -169°; C2-S3-C4-C5 82°; C5-C6-N7-N8 178°; C6-N7-N8-H26 -86°; C10-C11-C12-N13 173°", "delta_e_kcal_per_mol": 0.00}
{"conformer": "2", "shape": "C1-C2-S3-C4 -169°; C2-S3-C4-C5 82°; C5-C6-N7-N8 -73°; C6-N7-N8-H26 -33°; C10-C11-C12-N13 172°", "delta_e_kcal_per_mol": 0.72}
{"conformer": "3", "shape": "C1-C2-S3-C4 -65°; C2-S3-C4-C5 99°; C5-C6-N7-N8 -73°; C6-N7-N8-H26 -33°; C10-C11-C12-N13 173°", "delta_e_kcal_per_mol": 0.91}
{"conformer": "4", "shape": "C1-C2-S3-C4 -112°; C2-S3-C4-C5 66°; C5-C6-N7-N8 175°; C6-N7-N8-H26 86°; C10-C11-C12-N13 170°", "delta_e_kcal_per_mol": 1.67}
{"conformer": "5", "shape": "C1-C2-S3-C4 179°; C2-S3-C4-C5 78°; C5-C6-N7-N8 165°; C6-N7-N8-H26 -30°; C10-C11-C12-N13 51°", "delta_e_kcal_per_mol": 2.43}